A molecule relaxed and distorted: calculated positions (pm); atoms in the order of the SMILES, hydrogens last

## CCC/N=C/C#N

1027 zJ higher:
15
positions
C 37.0 -103.6 156.0
C 126.4 -14.2 71.8
C 87.7 14.9 -87.1
N -21.8 104.9 -63.2
C -129.6 59.7 -139.1
C -248.9 136.5 -115.5
N -328.5 219.1 -126.1
H 1.3 -184.5 103.7
H 50.6 -124.3 231.3
H -71.0 -43.2 164.9
H 227.1 -68.7 42.3
H 153.3 51.3 137.7
H 184.1 85.4 -124.5
H 88.7 -79.7 -132.6
H -147.2 -25.6 -172.4

Relaxed:
15
positions
C 27.1 -98.6 150.3
C 133.9 -22.5 73.3
C 90.9 10.6 -69.1
N -21.0 102.9 -67.1
C -128.1 63.9 -122.7
C -244.4 149.5 -123.7
N -340.8 213.4 -127.4
H 1.3 -191.6 99.5
H 61.8 -123.9 250.4
H -63.7 -39.4 160.6
H 225.5 -81.5 67.9
H 158.3 70.6 124.5
H 172.5 61.0 -121.0
H 66.6 -81.4 -123.9
H -139.8 -33.0 -171.6